Distorted molecules, computed forces (eV/Å, ±0.009) and positions (Å). Atoms in the order of the SMILES, hydrogens last

# CP(C)(=O)c1cccc(C2CC2)c1

Energy above the relaxed shape: 11.317 eV

atom Fx Fy Fz x y z
C1 -14.876 -7.740 -11.500 2.609 0.357 2.295
P2 0.256 0.090 -3.406 1.853 1.061 0.825
C3 7.469 -2.595 10.252 1.375 2.761 1.253
O4 -3.180 0.404 4.391 2.754 0.927 -0.507
C5 -0.095 -4.103 1.482 0.111 0.386 0.747
C6 6.064 3.234 -7.325 -0.771 0.077 2.073
C7 -3.521 1.632 11.296 -1.921 -0.397 1.542
C8 3.540 0.690 -6.241 -2.319 -0.985 0.487
C9 -6.862 -5.683 -3.314 -1.431 -0.745 -0.620
C10 -0.105 -1.218 -1.048 -1.786 -1.367 -1.962
C11 -4.296 -3.016 -0.386 -1.331 -0.844 -3.342
C12 -3.747 -0.987 -2.110 -0.724 -2.118 -2.829
C13 10.580 8.155 3.340 -0.249 -0.354 -0.520
H14 20.606 10.832 3.895 3.300 0.730 2.456
H15 -6.127 0.685 8.043 2.133 0.450 3.066
H16 0.620 -3.928 -0.728 2.767 -0.597 2.061
H17 1.016 -0.834 -3.785 0.911 2.961 2.443
H18 -3.181 -1.051 -0.376 2.557 3.259 1.395
H19 -4.107 4.529 -6.355 0.998 3.247 0.561
H20 -1.476 -0.706 1.185 -0.337 0.816 2.741
H21 0.344 -0.611 -1.871 -2.653 -0.324 2.465
H22 -3.861 -1.251 -0.181 -3.230 -1.196 0.152
H23 0.339 0.791 0.042 -2.703 -1.985 -1.975
H24 3.536 4.332 0.618 -0.766 -0.057 -3.327
H25 0.795 -1.343 1.372 -2.055 -0.639 -4.208
H26 2.216 0.117 0.812 0.282 -2.089 -2.641
H27 0.587 1.512 1.395 -1.078 -3.061 -3.398
H28 -2.533 -1.940 0.504 0.638 0.055 -1.232

# CC#CCOC(=N)Cc1ccc(C(F)(F)F)cc1

Energy above the relaxed shape: 2.836 eV

atom Fx Fy Fz x y z
C1 -0.580 -2.953 -0.950 -1.733 -2.537 -6.231
C2 3.038 -0.025 7.671 -1.322 -2.312 -4.895
C3 -3.150 -0.515 -8.452 -0.881 -2.276 -3.685
C4 -0.318 0.768 1.763 -0.313 -2.198 -2.414
O5 -0.582 1.133 -0.763 -0.444 -0.851 -1.980
C6 -1.625 0.601 -0.998 -0.016 -0.573 -0.756
N7 1.948 -2.431 1.990 0.373 -1.477 -0.027
C8 0.281 3.476 -0.694 -0.303 0.812 -0.382
C9 0.478 -0.842 1.155 0.106 1.210 1.017
C10 -5.213 -1.128 0.332 1.491 1.624 1.317
C11 -5.572 -1.602 3.714 1.832 1.930 2.563
C12 2.328 0.819 -6.784 0.856 1.753 3.725
C13 -4.762 -1.046 4.001 1.397 2.091 5.014
F14 1.984 0.400 -1.128 0.281 2.719 5.734
F15 0.907 -0.928 0.043 1.478 0.990 5.772
F16 0.644 1.080 -0.676 2.486 2.742 5.184
C17 1.163 -0.108 2.309 -0.430 1.358 3.350
C18 6.236 2.560 -0.739 -0.840 0.993 2.076
H19 1.009 0.335 -0.334 -2.789 -2.927 -6.218
H20 -1.145 1.204 0.907 -1.052 -3.308 -6.763
H21 -0.076 1.471 -1.171 -1.691 -1.643 -6.761
H22 1.893 -0.665 -0.159 0.706 -2.405 -2.413
H23 -0.409 -0.369 0.342 -0.758 -2.855 -1.691
H24 -0.226 -0.047 0.209 0.718 -1.127 0.857
H25 0.602 -0.630 -0.156 -1.380 1.075 -0.486
H26 -0.587 -0.958 0.869 0.208 1.518 -1.128
H27 2.118 0.289 -2.705 2.158 1.715 0.573
H28 4.616 1.530 0.968 2.722 2.231 2.833
H29 -1.069 -0.120 0.331 -1.052 1.247 4.203
H30 -3.932 -1.298 -0.895 -1.779 0.726 1.924

# CO/C=C/C(=O)COC(C)=O

Energy above the relaxed shape: 0.502 eV

atom Fx Fy Fz x y z
C1 -0.039 0.062 -0.043 3.671 -1.712 -1.022
O2 0.164 -0.087 -0.137 2.913 -1.088 -2.049
C3 0.020 -0.049 0.283 1.807 -0.451 -1.661
C4 -0.665 0.523 -0.778 1.324 -0.324 -0.415
C5 5.922 -4.904 8.310 0.021 0.462 -0.292
O6 -4.851 4.024 -6.869 -0.560 0.945 -1.114
C7 -0.230 0.244 -0.728 -0.393 0.507 1.225
O8 -0.237 0.066 0.181 -1.608 1.220 1.335
C9 0.043 0.062 0.085 -2.693 0.538 0.904
C10 -0.037 0.012 -0.012 -3.894 1.428 0.853
O11 -0.004 -0.030 -0.039 -2.662 -0.628 0.612
H12 0.004 -0.006 0.000 4.520 -2.174 -1.513
H13 -0.012 -0.016 0.013 3.075 -2.470 -0.515
H14 0.000 -0.004 0.008 4.016 -0.972 -0.300
H15 0.012 -0.002 -0.030 1.282 -0.006 -2.495
H16 -0.175 0.100 0.068 1.808 -0.757 0.448
H17 0.037 -0.007 -0.175 -0.491 -0.501 1.630
H18 0.040 0.018 -0.137 0.342 1.060 1.807
H19 0.006 -0.011 -0.014 -3.990 1.988 1.780
H20 -0.010 -0.002 0.006 -3.756 2.142 0.042
H21 0.010 0.008 0.004 -4.780 0.831 0.670

# FC(F)(F)[C@@H]1COOO1

Energy above the relaxed shape: 0.106 eV

atom Fx Fy Fz x y z
F1 -0.529 -0.214 -0.356 -2.108 -0.638 -1.179
C2 1.647 1.179 1.161 -1.327 -0.514 -0.142
F3 -0.054 -0.399 -0.519 -1.829 0.424 0.690
F4 -0.274 -0.186 -0.260 -1.278 -1.657 0.554
C5 -0.951 -0.461 0.178 0.129 -0.153 -0.559
C6 -1.392 1.075 0.239 1.083 -0.024 0.661
O7 0.289 -0.063 0.244 1.671 1.250 0.406
O8 0.133 -0.163 0.019 0.578 1.976 -0.148
O9 -0.076 -0.355 0.206 0.197 1.089 -1.232
H10 0.237 0.046 -0.264 0.422 -0.941 -1.242
H11 0.685 -0.260 -0.786 0.485 0.020 1.609
H12 0.286 -0.198 0.138 1.864 -0.760 0.663

# N#Cc1ccc(C[C@@H](CO)CCO)cc1

Energy above the relaxed shape: 1.085 eV

atom Fx Fy Fz x y z
N1 0.198 -0.022 -0.131 -4.300 1.321 -4.573
C2 0.330 -0.030 2.265 -3.546 1.235 -3.699
C3 4.413 -0.548 -13.731 -2.667 1.133 -2.457
C4 -3.701 0.453 8.468 -3.067 1.182 -1.296
C5 1.141 -0.121 0.986 -2.158 1.072 -0.255
C6 -0.795 0.091 0.671 -0.795 0.908 -0.503
C7 -0.047 -0.012 0.038 0.172 0.750 0.637
C8 0.033 0.002 0.013 0.302 -0.710 1.099
C9 0.005 0.015 0.015 0.845 -1.601 -0.020
O10 0.009 -0.003 0.002 2.004 -1.094 -0.650
C11 -0.003 -0.017 -0.036 1.070 -0.811 2.424
C12 -0.006 -0.002 0.043 2.512 -0.329 2.441
O13 0.008 0.009 -0.028 3.408 -1.177 1.721
C14 -0.031 -0.011 -1.137 -0.354 0.854 -1.827
C15 -1.188 0.143 2.372 -1.252 0.962 -2.879
H16 -0.033 0.002 0.221 -4.121 1.313 -1.099
H17 0.049 -0.005 -0.007 -2.512 1.121 0.767
H18 0.014 0.011 -0.012 1.150 1.117 0.329
H19 0.005 -0.010 -0.009 -0.162 1.358 1.480
H20 0.001 0.009 -0.004 -0.708 -1.080 1.309
H21 -0.001 -0.002 -0.006 0.091 -1.687 -0.801
H22 -0.003 -0.009 0.001 1.022 -2.608 0.374
H23 -0.016 -0.001 -0.009 2.723 -1.159 -0.008
H24 0.000 0.005 0.000 0.529 -0.230 3.176
H25 -0.001 0.003 -0.002 1.051 -1.849 2.771
H26 0.002 0.003 -0.006 2.853 -0.237 3.474
H27 0.004 0.014 -0.008 2.607 0.650 1.976
H28 0.000 -0.018 0.014 3.455 -2.021 2.174
H29 0.041 -0.002 0.029 0.700 0.708 -2.025
H30 -0.426 0.050 -0.014 -0.908 0.919 -3.902

# N#C/C=N\C(=O)CO

Energy above the relaxed shape: 4.280 eV

atom Fx Fy Fz x y z
N1 0.524 -6.302 -3.232 -1.028 -2.792 -0.111
C2 0.374 6.137 5.241 -1.147 -1.773 0.309
C3 -5.284 -16.915 2.895 -1.094 -0.577 1.449
N4 5.859 18.321 -6.001 -0.971 0.441 1.053
C5 -4.910 -3.631 3.243 -0.161 0.845 -0.321
O6 0.414 1.094 -1.307 -0.913 0.925 -1.227
C7 -0.139 -1.803 7.256 1.282 0.752 -0.319
O8 0.516 2.351 -7.704 1.710 1.061 -1.469
H9 1.264 0.103 -0.588 -1.758 -0.876 2.319
H10 -1.396 2.081 -0.819 1.684 -0.331 0.070
H11 0.186 -0.698 -1.962 1.542 1.423 0.633
H12 2.594 -0.740 2.980 0.929 1.230 -2.199

# N/C=C\C=N\C(N)=O

Energy above the relaxed shape: 0.962 eV

atom Fx Fy Fz x y z
N1 1.917 -1.080 -2.659 0.828 1.891 0.733
C2 -2.996 -0.182 0.312 1.628 1.568 -0.394
C3 -1.799 0.875 4.140 1.350 0.492 -1.250
C4 2.030 -0.885 -2.225 0.343 -0.503 -0.883
N5 2.385 1.907 -1.475 -0.436 -0.473 0.156
C6 -4.160 -0.103 3.983 -1.163 -1.601 0.185
N7 0.130 0.601 -0.043 -2.121 -1.446 1.236
O8 0.163 -1.789 -1.202 -1.101 -2.587 -0.469
H9 -0.045 -0.099 0.085 0.122 1.221 0.995
H10 0.162 0.433 0.354 1.035 2.695 1.269
H11 0.439 -0.003 0.443 2.274 2.349 -0.763
H12 1.157 -0.407 -1.864 1.945 0.367 -2.073
H13 -0.268 2.081 1.492 0.336 -1.466 -1.585
H14 0.709 0.607 -0.110 -2.869 -2.137 1.338
H15 0.176 -1.958 -1.232 -2.197 -0.523 1.750

# CC[C@@](N)(O)C[S@](C)=O

Energy above the relaxed shape: 1.879 eV

atom Fx Fy Fz x y z
C1 -0.007 -0.016 0.026 -2.173 -1.349 -0.475
C2 -0.019 0.038 -0.033 -1.713 -0.695 0.819
C3 0.061 -0.362 0.098 -0.232 -0.332 0.852
N4 0.001 0.105 -0.031 0.038 0.342 2.108
O5 -0.484 0.129 -0.022 0.483 -1.544 0.687
C6 0.126 -0.377 0.223 0.113 0.619 -0.306
S7 2.501 -3.253 1.070 1.771 1.307 -0.095
C8 0.391 -0.276 0.038 2.076 1.655 -1.825
O9 -3.238 3.742 -1.453 2.916 -0.195 0.378
H10 0.005 0.006 0.000 -1.558 -2.217 -0.701
H11 0.015 0.009 -0.007 -3.208 -1.674 -0.385
H12 -0.010 0.011 -0.019 -2.121 -0.661 -1.318
H13 -0.021 0.005 0.003 -2.287 0.208 1.027
H14 0.019 0.023 -0.017 -1.874 -1.385 1.650
H15 0.027 -0.052 -0.014 1.038 0.372 2.275
H16 0.015 0.002 -0.021 -0.358 -0.205 2.863
H17 0.516 0.109 -0.001 1.416 -1.303 0.588
H18 0.055 0.044 0.028 0.083 0.070 -1.245
H19 0.083 0.081 0.036 -0.575 1.465 -0.332
H20 0.026 0.066 0.013 2.008 0.724 -2.385
H21 -0.053 -0.015 0.109 1.343 2.380 -2.175
H22 -0.007 -0.018 -0.023 3.077 2.070 -1.898